# Electron affinities of radicals, calculated (gas phase, 298.15 K, ±0.5 kcal/mol)

radical: anion | electron affinity (kcal/mol)
- CCC1CCCC(C2CC2)[N]1: CCC1CCCC(C2CC2)[N-]1 | 23.0
- [C]#Cc1cnon1: [C-]#Cc1cnon1 | 90.8